Relaxed molecules, calculated positions (Å). Atoms in no particular order

| atom | x (Å) | y (Å) | z (Å) |
| --- | --- | --- | --- |
| C1 | -1.212 | 1.404 | 0.499 |
| H2 | 1.326 | 0.947 | -1.858 |
| O3 | -0.536 | 1.400 | 1.503 |
| H4 | 1.540 | 1.507 | -0.185 |
| O5 | -0.068 | -1.216 | -0.338 |
| O6 | -1.055 | 1.812 | -1.847 |
| S7 | 2.521 | -1.135 | 0.102 |
| C8 | -0.497 | 1.401 | -0.858 |
| H9 | 2.985 | -3.331 | 0.798 |
| C10 | 2.064 | -2.819 | 0.534 |
| C11 | -2.705 | 1.447 | 0.470 |
| H12 | 1.594 | -3.305 | -0.315 |
| C13 | 0.936 | -0.541 | -0.369 |
| H14 | 1.383 | -2.811 | 1.379 |
| H15 | -3.040 | 2.292 | -0.129 |
| C16 | 0.926 | 0.897 | -0.847 |
| H17 | -3.089 | 1.509 | 1.483 |
| H18 | -3.073 | 0.545 | -0.020 |

SMILES: CSC(=O)CC(=O)C(C)=O


| atom | x (Å) | y (Å) | z (Å) |
| --- | --- | --- | --- |
| H1 | 2.196 | 2.085 | -1.420 |
| C2 | -0.895 | 0.704 | -1.196 |
| F3 | -3.383 | -1.530 | 1.841 |
| H4 | 5.126 | -0.100 | 1.068 |
| H5 | 0.903 | -1.297 | 0.859 |
| C6 | -0.625 | -0.338 | -0.309 |
| H7 | -1.332 | -2.242 | 0.383 |
| C8 | 0.671 | -0.492 | 0.173 |
| C9 | 1.406 | 1.416 | -1.113 |
| C10 | 0.113 | 1.574 | -1.595 |
| C11 | 3.020 | 0.198 | 0.278 |
| C12 | 1.692 | 0.378 | -0.222 |
| H13 | -0.107 | 2.374 | -2.287 |
| C14 | 4.140 | 0.040 | 0.700 |
| H15 | -2.804 | 0.293 | 1.227 |
| C16 | -1.725 | -1.249 | 0.163 |
| H17 | -1.899 | 0.829 | -1.581 |
| C18 | -2.366 | -0.687 | 1.415 |
| H19 | -1.641 | -0.604 | 2.224 |
| H20 | -2.490 | -1.354 | -0.607 |

SMILES: C#Cc1cccc(CCF)c1


| atom | x (Å) | y (Å) | z (Å) |
| --- | --- | --- | --- |
| C1 | -0.276 | -2.109 | -2.816 |
| C2 | 1.769 | -1.468 | -3.906 |
| H3 | -1.219 | -2.637 | -2.827 |
| H4 | -1.875 | 1.200 | 1.064 |
| O5 | -2.622 | 1.109 | 3.646 |
| H6 | 2.081 | -0.623 | 0.341 |
| H7 | -0.365 | -1.243 | 3.489 |
| C8 | -1.178 | -0.590 | 3.747 |
| H9 | 3.080 | -0.210 | -2.765 |
| N10 | 0.059 | 0.389 | 1.279 |
| H11 | 2.548 | 0.740 | -0.668 |
| C12 | 0.097 | -1.389 | -1.688 |
| H13 | -0.550 | -1.360 | -0.821 |
| C14 | 1.309 | -0.698 | -1.658 |
| H15 | -2.074 | -1.412 | 5.650 |
| H16 | 0.850 | 1.730 | -2.334 |
| C17 | 1.726 | 0.067 | -0.421 |
| H18 | 0.265 | -2.707 | -4.808 |
| C19 | -1.559 | 0.504 | 3.045 |
| H20 | 1.763 | 2.826 | -1.262 |
| H21 | -3.743 | 0.727 | 5.345 |
| O22 | 0.096 | 1.928 | -0.400 |
| H23 | 2.422 | -1.493 | -4.767 |
| C24 | -2.069 | -0.674 | 4.869 |
| C25 | 0.558 | -2.150 | -3.930 |
| H26 | 0.165 | 3.300 | -1.865 |
| C27 | -1.065 | 1.148 | 1.799 |
| C28 | 0.772 | 2.464 | -1.534 |
| H29 | -0.777 | 2.182 | 2.005 |
| C30 | -2.917 | 0.375 | 4.756 |
| C31 | 2.139 | -0.746 | -2.777 |
| C32 | 0.589 | 0.819 | 0.210 |

SMILES: CO/C(Cc1ccccc1)=N\Cc1ccco1


| atom | x (Å) | y (Å) | z (Å) |
| --- | --- | --- | --- |
| H1 | 0.701 | -1.004 | -2.544 |
| H2 | -0.017 | -0.381 | 3.168 |
| H3 | 0.914 | 1.761 | 3.655 |
| H4 | -1.576 | -1.613 | -1.711 |
| C5 | -0.220 | -0.230 | -0.743 |
| H6 | 2.150 | 0.203 | 2.337 |
| H7 | 1.415 | -1.031 | 0.442 |
| H8 | -2.097 | 0.072 | -1.801 |
| Si9 | 0.795 | 0.719 | 2.614 |
| H10 | -0.194 | -1.457 | 1.049 |
| H11 | 0.447 | -2.243 | -0.389 |
| H12 | 1.650 | 0.253 | -1.739 |
| C13 | 0.400 | -1.296 | 0.149 |
| C14 | -0.340 | 1.120 | -0.086 |
| C15 | -1.626 | -0.674 | -1.160 |
| C16 | 0.640 | -0.060 | -2.001 |
| C17 | 0.009 | 1.543 | 1.139 |
| H18 | -0.793 | 1.857 | -0.748 |
| H19 | -2.261 | -0.820 | -0.285 |
| H20 | 0.213 | 0.689 | -2.668 |
| H21 | -0.209 | 2.593 | 1.323 |

SMILES: CC(C)(C)/C=C\[SiH3]


| atom | x (Å) | y (Å) | z (Å) |
| --- | --- | --- | --- |
| H1 | -0.801 | -0.583 | -0.340 |
| S2 | 2.257 | -0.279 | -0.744 |
| H3 | 0.870 | -2.218 | -0.953 |
| H4 | 0.160 | 2.104 | -3.083 |
| C5 | -1.517 | 0.258 | 1.936 |
| C6 | -0.250 | -0.495 | 1.624 |
| H7 | -2.377 | -0.404 | 1.852 |
| H8 | 0.780 | 2.200 | -1.394 |
| C9 | 0.343 | 1.562 | -2.157 |
| O10 | 0.632 | -0.691 | 2.438 |
| C11 | 1.053 | -1.520 | -0.141 |
| N12 | -0.174 | -0.976 | 0.341 |
| F13 | -0.888 | 1.114 | -1.687 |
| H14 | 1.563 | -2.018 | 0.681 |
| H15 | -1.455 | 0.647 | 2.946 |
| H16 | -1.655 | 1.078 | 1.232 |
| S17 | 1.460 | 0.224 | -2.551 |

SMILES: CC(=O)NCSSCF


| atom | x (Å) | y (Å) | z (Å) |
| --- | --- | --- | --- |
| C1 | 0.068 | 0.032 | 0.691 |
| C2 | -1.048 | -0.298 | 1.452 |
| H3 | -1.976 | -0.193 | 3.381 |
| H4 | -0.583 | -0.602 | -3.229 |
| C5 | 1.126 | 0.721 | 1.282 |
| H6 | -1.861 | -0.836 | 0.993 |
| H7 | -0.826 | -2.242 | -2.569 |
| C8 | 0.189 | -0.382 | -0.764 |
| C9 | 1.067 | 1.083 | 2.622 |
| H10 | -2.214 | -1.171 | -2.817 |
| C11 | -1.167 | -1.207 | -2.535 |
| H12 | 2.122 | -1.271 | -0.464 |
| C13 | -0.052 | 0.755 | 3.382 |
| H14 | 1.989 | 0.984 | 0.686 |
| H15 | 1.889 | 1.622 | 3.071 |
| C16 | 1.178 | -1.540 | -0.926 |
| H17 | -0.100 | 1.036 | 4.424 |
| H18 | -0.925 | 1.669 | -2.078 |
| H19 | -0.086 | 2.274 | -0.635 |
| O20 | 0.792 | 0.623 | -1.551 |
| H21 | 1.339 | -1.751 | -1.978 |
| O22 | -1.096 | -0.689 | -1.216 |
| Cl23 | 0.590 | -3.023 | -0.150 |
| C24 | 0.051 | 1.834 | -1.623 |
| C25 | -1.106 | 0.066 | 2.795 |
| H26 | 0.636 | 2.505 | -2.244 |

SMILES: COC(CCl)(OC)c1ccccc1


| atom | x (Å) | y (Å) | z (Å) |
| --- | --- | --- | --- |
| C1 | -1.250 | 0.030 | -1.419 |
| H2 | 3.728 | -1.503 | -1.370 |
| C3 | -2.224 | 0.337 | 1.444 |
| O4 | 2.370 | -1.339 | 0.190 |
| O5 | -2.325 | 0.756 | -1.792 |
| H6 | 4.088 | -2.381 | 0.142 |
| O7 | -2.221 | -0.844 | 1.207 |
| H8 | -0.763 | 1.867 | 1.487 |
| H9 | -3.513 | 0.171 | 2.781 |
| C10 | -1.375 | 1.357 | 0.743 |
| H11 | 4.310 | -0.613 | 0.046 |
| H12 | 0.104 | -1.059 | 0.620 |
| C13 | 1.736 | -0.237 | -0.242 |
| H14 | 0.105 | 1.508 | -0.788 |
| H15 | -2.734 | 0.277 | -2.524 |
| N16 | 0.475 | -0.184 | 0.285 |
| C17 | 3.714 | -1.457 | -0.286 |
| O18 | -3.006 | 0.892 | 2.385 |
| H19 | -2.034 | 2.099 | 0.295 |
| C20 | -0.473 | 0.719 | -0.305 |
| O21 | 2.228 | 0.604 | -0.957 |
| O22 | -0.937 | -1.001 | -1.941 |

SMILES: COC(=O)N[C@H](CC(=O)O)C(=O)O


| atom | x (Å) | y (Å) | z (Å) |
| --- | --- | --- | --- |
| C1 | -0.239 | 0.812 | 0.441 |
| H2 | -0.061 | 0.137 | -1.580 |
| H3 | 3.547 | 1.338 | 1.480 |
| O4 | -0.362 | 3.241 | 0.405 |
| C5 | 3.256 | 0.332 | 1.774 |
| C6 | -0.721 | -0.040 | -0.728 |
| H7 | -0.731 | 0.467 | 1.358 |
| H8 | -2.404 | 0.536 | -2.027 |
| C9 | -1.428 | -2.239 | -1.588 |
| C10 | -1.928 | -2.779 | -2.543 |
| O11 | -1.877 | 2.022 | -0.712 |
| H12 | 0.158 | -1.944 | -0.237 |
| C13 | -2.070 | 0.619 | -0.998 |
| H14 | -1.429 | -1.698 | 0.441 |
| O15 | 1.284 | -1.024 | 1.785 |
| H16 | 1.549 | 1.863 | 0.605 |
| C17 | -0.827 | -1.536 | -0.455 |
| C18 | -0.803 | 2.176 | 0.081 |
| C19 | 1.825 | 0.008 | 1.431 |
| H20 | -2.844 | 0.232 | -0.332 |
| H21 | 3.899 | -0.386 | 1.271 |
| N22 | 1.175 | 0.928 | 0.662 |
| H23 | -2.361 | -3.275 | -3.376 |
| H24 | 3.391 | 0.209 | 2.844 |

SMILES: C#CC[C@H]1COC(=O)[C@@H]1NC(C)=O